# Bond lengths and angles of CC(C)[C@H](C=O)c1ccccc1, computed (isolated molecules, atoms numbered as in the SMILES, hydrogens last)

bond	length (Å)
C1-C2	1.524
C2-C3	1.525
C2-C4	1.533
C4-C5	1.515
C5=O6	1.207
C4-C7	1.516
C7:C8	1.393
C8:C9	1.391
C9:C10	1.390
C10:C11	1.392
C11:C12	1.389
C12:C7	1.396

angle	value (degrees)
C1-C2-C3	110.2
C1-C2-C4	110.9
C3-C2-C4	110.6
C2-C4-C5	113.2
C2-C4-C7	113.7
C5-C4-C7	106.1
C4-C5-O6	124.8
C4-C7-C8	121.2
C4-C7-C12	119.9
C8-C7-C12	118.9
C7-C8-C9	120.7
C8-C9-C10	120.1
C9-C10-C11	119.7
C10-C11-C12	120.2